## Bonds broken and formed (computed, isolated molecules, 298.15 K, bond dissociation enthalpies in kcal/mol, machine-learned potential, ±0.5 kcal/mol)

C=C(C)N1CC1 + chloromethane, CCl → methane, C + C=C(C)N1CC1Cl
Broken: H-C in C=C(C)N1CC1 104.5, C-Cl in chloromethane, CCl 83.6
Formed: H-C in methane, C 104.7, C-Cl in C=C(C)N1CC1Cl 89.1
ΔH = 188.1 - 193.8 = -5.7 kcal/mol

COc1cc(Br)cc(C2CC2)c1 + chlorine, ClCl → hydrogen chloride, Cl + COc1cc(C2CC2)cc(Br)c1Cl
Broken: H-C in COc1cc(Br)cc(C2CC2)c1 114.3, Cl-Cl in chlorine, ClCl 57.8
Formed: H-Cl in hydrogen chloride, Cl 103.0, C-Cl in COc1cc(C2CC2)cc(Br)c1Cl 94.4
ΔH = 172.1 - 197.4 = -25.3 kcal/mol